## Computed geometry (gas phase, Å, at the energy minimum)

41
C13H19F4O4P
F -0.272 -4.813 -0.743
F -0.400 -3.343 -2.316
C 1.290 0.283 -0.137
O 1.871 1.331 -0.824
H -3.558 0.941 -1.508
H -3.192 0.432 0.132
H 0.331 3.389 -1.151
C 3.163 1.009 -1.317
C -0.445 0.901 2.373
C 0.249 -1.524 1.778
H 2.122 -2.021 0.791
C -2.844 1.054 -0.692
H -1.641 -0.608 1.317
P -1.224 0.437 -1.300
H 3.486 1.853 -1.919
O 2.033 0.018 1.041
F 0.689 2.748 1.241
H 0.351 -3.658 1.442
H 3.125 0.110 -1.938
C -0.599 -0.303 1.417
C -0.736 1.886 -2.367
C 1.756 -1.286 1.516
C -0.237 -2.798 1.120
H -1.246 2.388 0.966
H 0.505 0.868 2.901
C -0.684 -3.575 -1.049
H 1.305 -0.630 -0.756
O -1.588 3.917 -1.448
H -1.288 -2.975 1.353
H -1.258 1.090 3.071
H 2.332 -1.393 2.431
O -0.086 -2.641 -0.301
C -0.334 1.832 1.172
H 3.862 0.853 -0.497
H -2.839 2.100 -0.391
C -0.644 3.172 -1.610
H -1.515 1.958 -3.126
H 0.217 1.639 -2.830
C -0.152 0.618 0.215
H 0.103 -1.684 2.850
F -2.013 -3.572 -0.906
SMILES: CO[C@H]1OC[C@H](COC(F)(F)F)[C@H]2C[C@@H](F)[C@@]12[P@@](C)CC=O

41
C13H19F4O4P
H 0.179 -1.222 -2.981
H 3.996 2.665 1.145
H 1.358 -2.461 -2.468
C -1.308 -0.043 0.212
C 1.525 1.336 -2.533
C -0.189 -1.040 -0.062
H 1.862 1.312 -3.571
C -4.643 -0.266 1.585
O 0.383 1.632 0.619
C 1.714 -1.789 0.526
H -2.250 -1.195 1.776
P 2.161 -0.263 -1.815
F -5.190 -1.313 0.957
H 2.007 -2.566 -0.178
O 2.630 1.350 0.452
H 2.022 2.143 -1.998
C 1.274 -0.486 -0.188
C 1.237 -1.453 -2.866
H 3.097 1.807 2.415
H 0.219 -1.513 2.053
O -0.716 0.967 -3.281
F -4.387 -0.666 2.838
H -1.619 0.395 -0.739
H -1.552 1.897 1.140
C -2.494 -0.769 0.802
C 3.020 2.293 1.440
C -0.828 1.087 1.114
C 0.302 -1.978 1.072
H -2.833 -1.564 0.137
H -0.347 2.121 -1.677
C 0.042 1.500 -2.498
O -3.552 0.194 0.963
C 1.448 0.707 0.753
H -0.095 -2.989 1.114
H -0.442 -1.634 -0.939
H 1.461 0.371 1.802
F -5.536 0.704 1.636
F 2.720 -1.674 1.459
H 1.697 -1.437 -3.854
H 2.310 3.116 1.497
H -0.682 0.728 2.143
SMILES: CO[C@H]1OC[C@H](COC(F)(F)F)[C@@H]2C[C@H](F)[C@]12[P@@](C)CC=O

44
C13H24N4P2S
H -1.013 0.059 -0.152
C -0.917 -1.266 -1.867
H 0.831 -3.751 -0.207
H -0.756 -3.889 -0.950
C 1.516 -1.336 -1.071
N 0.212 1.045 2.298
H -0.637 -0.473 -2.563
H -4.333 0.002 0.910
H 0.204 0.215 2.867
H 2.374 -1.945 -0.788
H 3.779 0.142 -0.777
N -0.554 2.778 1.392
C -1.969 -1.787 0.358
S 5.584 1.967 1.259
C 2.875 0.687 -0.509
N 0.721 2.632 0.948
C -2.435 1.736 -1.852
C 1.641 -0.009 -1.002
H -3.100 1.284 0.971
N -0.872 1.826 2.207
H 3.520 3.096 1.008
H -2.702 -2.474 -0.081
H 5.753 0.958 2.122
H -3.231 2.422 -2.138
C 1.192 1.539 1.522
H 3.736 2.598 2.690
H -1.624 -1.908 -2.401
H 0.614 -2.638 -2.437
C -3.861 0.809 0.352
C 3.843 2.281 1.655
H -0.003 -1.903 1.234
C -0.059 -3.184 -0.489
H -2.430 -1.358 1.249
H -1.836 1.540 -2.741
H 2.945 1.697 -0.912
P -3.185 0.174 -1.235
H 0.807 0.632 -1.259
H -1.813 2.216 -1.094
P 2.838 0.768 1.339
C -0.717 -2.572 0.741
C -1.647 -0.683 -0.649
H -4.633 1.543 0.120
C 0.312 -2.113 -1.524
H -0.969 -3.355 1.458
SMILES: CP(C)[C@H]1CCC[C@H](/C=C/C[P@@](CS)c2nnn[nH]2)C1